Computed tautomeric equilibria (isolated molecules, 298.15 K, from a machine-learned potential, ±4 kJ/mol)

tautomer A,tautomer B,ΔH (A to B) (kJ/mol),ΔG (A to B) (kJ/mol)
CC1c2ccccc2CC(S)NC1N=C(O)c1nccnn1,CC1c2ccccc2CC(S)NC1NC(=O)c1nccnn1,-56.2,-57.0
CC1c2[nH]nnc2OC1(C)Cl,CC1c2n[nH]nc2OC1(C)Cl,-28.3,-28.4
CC1c2nn[nH]c2OC1(C)Cl,CC1c2n[nH]nc2OC1(C)Cl,-31.3,-31.1
C=C(O)C(CO)(OC)C(=CC)c1nc(C(C)(C)C(=O)O)n[nH]1,CC=C(c1n[nH]c(C(C)(C)C(=O)O)n1)C(CO)(OC)C(C)=O,-48.6,-51.0
CC=C(c1nc(C(C)(C)C(=O)O)n[nH]1)C(CO)(OC)C(C)=O,CC=C(c1n[nH]c(C(C)(C)C(=O)O)n1)C(CO)(OC)C(C)=O,3.3,4.9
C=C(O)C(CO)(OC)C(=CC)c1n[nH]c(C(C)(C)C(=O)O)n1,CC=C(c1n[nH]c(C(C)(C)C(=O)O)n1)C(CO)(OC)C(C)=O,-50.7,-51.8
CC=C(c1nnc(C(C)(C)C(=O)O)[nH]1)C(CO)(OC)C(C)=O,CC=C(c1n[nH]c(C(C)(C)C(=O)O)n1)C(CO)(OC)C(C)=O,-10.7,-11.2
C=C(O)NCON=C(C=CC)c1nnon1,CC=CC(=NOCNC(C)=O)c1nnon1,-104.7,-107.4
CC=CC(=NOCN=C(C)O)c1nnon1,CC=CC(=NOCNC(C)=O)c1nnon1,-58.3,-62.6